**Deprotonation enthalpy by substituent, computed (isolated molecules, 298.15 K, ±0.5 kcal/mol)**

substituent,molecule,product,deprotonation enthalpy (kcal/mol)
ethynyl,C#CC(O)COP(=O)(O)O,C#CC(O)COP(=O)([O-])O,319.4
formyl,O=CC(O)COP(=O)(O)O,O=CC(O)COP(=O)([O-])O,321.9
2-hydroxyethyl,O=P(O)(O)OCC(O)CCO,O=P([O-])(O)OCC(O)CCO,322.4
methoxycarbonyl,COC(=O)C(O)COP(=O)(O)O,COC(=O)C(O)COP(=O)([O-])O,320.0
acetoxy,CC(=O)OC(O)COP(=O)(O)O,CC(=O)OC(O)COP(=O)([O-])O,319.0
trifluoromethoxy,O=P(O)(O)OCC(O)OC(F)(F)F,O=P([O-])(O)OCC(O)OC(F)(F)F,313.4
methoxymethyl,COCC(O)COP(=O)(O)O,COCC(O)COP(=O)([O-])O,322.6
trifluoromethyl,O=P(O)(O)OCC(O)C(F)(F)F,O=P([O-])(O)OCC(O)C(F)(F)F,315.3
ethyl,CCC(O)COP(=O)(O)O,CCC(O)COP(=O)([O-])O,323.0
methylthio,CSC(O)COP(=O)(O)O,CSC(O)COP(=O)([O-])O,318.2
acetyl,CC(=O)C(O)COP(=O)(O)O,CC(=O)C(O)COP(=O)([O-])O,319.3
4-fluorophenyl,O=P(O)(O)OCC(O)c1ccc(F)cc1,O=P([O-])(O)OCC(O)c1ccc(F)cc1,317.5
4-pyridyl,O=P(O)(O)OCC(O)c1ccncc1,O=P([O-])(O)OCC(O)c1ccncc1,316.2
2-furyl,O=P(O)(O)OCC(O)c1ccco1,O=P([O-])(O)OCC(O)c1ccco1,319.1
fluoro,O=P(O)(O)OCC(O)F,O=P([O-])(O)OCC(O)F,315.9
nitro,O=[N+]([O-])C(O)COP(=O)(O)O,O=[N+]([O-])C(O)COP(=O)([O-])O,313.3
trimethylsilyl,C[Si](C)(C)C(O)COP(=O)(O)O,C[Si](C)(C)C(O)COP(=O)([O-])O,321.4
carbamoyl,NC(=O)C(O)COP(=O)(O)O,NC(=O)C(O)COP(=O)([O-])O,315.6
isopropyl,CC(C)C(O)COP(=O)(O)O,CC(C)C(O)COP(=O)([O-])O,322.0
4-methylphenyl,Cc1ccc(C(O)COP(=O)(O)O)cc1,Cc1ccc(C(O)COP(=O)([O-])O)cc1,320.3
cyano,N#CC(O)COP(=O)(O)O,N#CC(O)COP(=O)([O-])O,312.5
silyl,O=P(O)(O)OCC(O)[SiH3],O=P([O-])(O)OCC(O)[SiH3],319.5
H,O=P(O)(O)OCCO,O=P([O-])(O)OCCO,323.0
methoxy,COC(O)COP(=O)(O)O,COC(O)COP(=O)([O-])O,323.8
chloro,O=P(O)(O)OCC(O)Cl,O=P([O-])(O)OCC(O)Cl,315.2
propynyl,CC#CC(O)COP(=O)(O)O,CC#CC(O)COP(=O)([O-])O,323.2
carboxymethyl,O=C(O)CC(O)COP(=O)(O)O,O=C(O)CC(O)COP(=O)([O-])O,314.4
4-chlorophenyl,O=P(O)(O)OCC(O)c1ccc(Cl)cc1,O=P([O-])(O)OCC(O)c1ccc(Cl)cc1,315.5
phenoxy,O=P(O)(O)OCC(O)Oc1ccccc1,O=P([O-])(O)OCC(O)Oc1ccccc1,316.6
amino,NC(O)COP(=O)(O)O,NC(O)COP(=O)([O-])O,321.5
isopropenyl,C=C(C)C(O)COP(=O)(O)O,C=C(C)C(O)COP(=O)([O-])O,322.1
4-(trifluoromethyl)phenyl,O=P(O)(O)OCC(O)c1ccc(C(F)(F)F)cc1,O=P([O-])(O)OCC(O)c1ccc(C(F)(F)F)cc1,315.7
benzyl,O=P(O)(O)OCC(O)Cc1ccccc1,O=P([O-])(O)OCC(O)Cc1ccccc1,319.6
hydroxy,O=P(O)(O)OCC(O)O,O=P([O-])(O)OCC(O)O,318.4
tert-butyl,CC(C)(C)C(O)COP(=O)(O)O,CC(C)(C)C(O)COP(=O)([O-])O,323.1
cyclobutyl,O=P(O)(O)OCC(O)C1CCC1,O=P([O-])(O)OCC(O)C1CCC1,322.9
bromo,O=P(O)(O)OCC(O)Br,O=P([O-])(O)OCC(O)Br,314.6
phenyl,O=P(O)(O)OCC(O)c1ccccc1,O=P([O-])(O)OCC(O)c1ccccc1,319.6
dimethylamino,CN(C)C(O)COP(=O)(O)O,CN(C)C(O)COP(=O)([O-])O,328.9
2-oxopropyl,CC(=O)CC(O)COP(=O)(O)O,CC(=O)CC(O)COP(=O)([O-])O,323.3